**Calculated enthalpies of isomers (gas phase, 298.15 K)**

**C13H13ClO3 (±0.012 eV)**

{"isomer": "CC(=O)C/C(O)=C\\C(=O)Cc1ccc(Cl)cc1", "delta_h_relative_to_the_lowest_isomer_listed_ev": 0.237}
{"isomer": "CC(=O)C/C(O)=C/C(=O)Cc1ccc(Cl)cc1", "delta_h_relative_to_the_lowest_isomer_listed_ev": 0.000}

**C14H25N3OS (±0.04 eV)**

{"isomer": "CC(C)(C)ON[C@@H]1CSCC[C@@H]2CCCN[C@]21C#N", "delta_h_relative_to_the_lowest_isomer_listed_ev": 1.014}
{"isomer": "O=C[C@@]1(S)C[C@@H](CN[C@@]23CCC[C@@H]2CNCC3)CN1", "delta_h_relative_to_the_lowest_isomer_listed_ev": 0.000}

**C7H8N4 (±0.02 eV)**

{"isomer": "CC(C)c1cnnnc1C#N", "delta_h_relative_to_the_lowest_isomer_listed_ev": 1.621}
{"isomer": "[N-]=[N+]=NCc1ccc(N)cc1", "delta_h_relative_to_the_lowest_isomer_listed_ev": 0.977}
{"isomer": "CNc1cccc2nn[nH]c12", "delta_h_relative_to_the_lowest_isomer_listed_ev": 0.348}
{"isomer": "NCc1nccc2n[nH]cc12", "delta_h_relative_to_the_lowest_isomer_listed_ev": 0.000}